Computed isomers of C8H17N3 (isolated molecules, 298.15 K, ±0.2 kcal/mol)

| isomer | enthalpy above the lowest of these (kcal/mol) |
| --- | --- |
| C1CCN[C@@H]2NCN[C@H]2CC1 | 1.4 |
| C1CCN[C@@H]2NCN[C@@H]2CC1 | 0.0 |